# Computed conformers of CP(C)c1[nH]c(N)cc1NC(=O)c1cccc(NO)c1 (isolated molecules, atoms numbered as in the SMILES, hydrogens last, from a machine-learned potential, ±0.004 eV)

conformer  shape                                                                                              relative energy (eV)
1          C1-P2-C4-N5 52°; N5-C6-N7-H28 -72°; C8-C9-N10-C11 -2°; C9-N10-C11-O12 -2°; N10-C11-C13-C14 -21°    0.000
2          C1-P2-C4-N5 50°; N5-C6-N7-H28 -167°; C8-C9-N10-C11 -2°; C9-N10-C11-O12 -2°; N10-C11-C13-C14 159°   0.016
3          C1-P2-C4-N5 50°; N5-C6-N7-H28 -163°; C8-C9-N10-C11 0°; C9-N10-C11-O12 -2°; N10-C11-C13-C14 160°    0.020
4          C1-P2-C4-N5 51°; N5-C6-N7-H28 -72°; C8-C9-N10-C11 2°; C9-N10-C11-O12 1°; N10-C11-C13-C14 25°       0.021
5          C1-P2-C4-N5 -52°; N5-C6-N7-H28 -168°; C8-C9-N10-C11 -1°; C9-N10-C11-O12 -2°; N10-C11-C13-C14 156°  0.029